Reaction enthalpies from bond strengths (calculated, isolated molecules, 298.15 K, bond dissociation enthalpies in kcal/mol, from a machine-learned potential, ±0.5 kcal/mol):

C=CC(SC=CC(C)(C)C)C(=C)C + [H][H] → C=CCC(=C)C + CC(C)(C)C=CS; broken C-S in C=CC(SC=CC(C)(C)C)C(=C)C 43.3, H-H in [H][H] 104.1; formed C-H in C=CCC(=C)C 76.8, S-H in CC(C)(C)C=CS 79.4; ΔH 147.4 - 156.2 = -8.8 kcal/mol

CC(=O)Oc1ccsc1 + O → Oc1ccsc1 + CC(=O)O; broken C-O in CC(=O)Oc1ccsc1 100.9, O-H in O 118.6; formed C-O in Oc1ccsc1 111.0, O-H in CC(=O)O 109.3; ΔH 219.5 - 220.3 = -0.8 kcal/mol